# Tautomers (computed, isolated molecules, 298.15 K, ±0.7 kcal/mol)

{"tautomer_a": "C=C(O)NCN=C(O)Cc1ccc(C#N)cc1", "tautomer_b": "CC(=O)NCNC(=O)Cc1ccc(C#N)cc1", "delta_h_a_to_b_kcal_per_mol": -39.3, "delta_g_a_to_b_kcal_per_mol": -40.3, "b_at_equilibrium": ">99"}
{"tautomer_a": "CC(O)=NCNC(=O)Cc1ccc(C#N)cc1", "tautomer_b": "CC(=O)NCNC(=O)Cc1ccc(C#N)cc1", "delta_h_a_to_b_kcal_per_mol": -13.2, "delta_g_a_to_b_kcal_per_mol": -14.0, "b_at_equilibrium": ">99"}
{"tautomer_a": "CC(=O)NCNC(O)=Cc1ccc(C#N)cc1", "tautomer_b": "CC(=O)NCNC(=O)Cc1ccc(C#N)cc1", "delta_h_a_to_b_kcal_per_mol": -22.2, "delta_g_a_to_b_kcal_per_mol": -21.8, "b_at_equilibrium": ">99"}
{"tautomer_a": "CC(O)=NCN=C(O)Cc1ccc(C#N)cc1", "tautomer_b": "CC(=O)NCNC(=O)Cc1ccc(C#N)cc1", "delta_h_a_to_b_kcal_per_mol": -27.0, "delta_g_a_to_b_kcal_per_mol": -27.9, "b_at_equilibrium": ">99"}
{"tautomer_a": "Cc1ccc(C=C(O)OC(C)C)cc1", "tautomer_b": "Cc1ccc(CC(=O)OC(C)C)cc1", "delta_h_a_to_b_kcal_per_mol": -22.9, "delta_g_a_to_b_kcal_per_mol": -22.9, "b_at_equilibrium": ">99"}
{"tautomer_a": "O=[N+]([O-])NC1CCCC(=CO)C1", "tautomer_b": "O=CC1CCCC(N[N+](=O)[O-])C1", "delta_h_a_to_b_kcal_per_mol": -7.3, "delta_g_a_to_b_kcal_per_mol": -7.4, "b_at_equilibrium": ">99"}